Relaxed molecules: calculated positions (Å); atoms in the order of the SMILES, hydrogens last

atom x y z
C1 2.828 -1.494 1.249
O2 1.858 -0.553 0.777
C3 0.700 -1.106 0.384
O4 0.488 -2.293 0.422
C5 -0.277 -0.093 -0.097
C6 0.018 1.270 -0.105
C7 -0.929 2.177 -0.565
C8 -2.165 1.726 -1.017
C9 -2.458 0.366 -1.008
C10 -1.516 -0.544 -0.547
H11 3.698 -0.905 1.517
H12 3.071 -2.209 0.468
H13 2.445 -2.030 2.113
H14 0.980 1.609 0.245
H15 -0.702 3.233 -0.571
H16 -2.898 2.434 -1.376
H17 -3.419 0.017 -1.358
H18 -1.720 -1.605 -0.532

SMILES: COC(=O)c1ccccc1

---

atom x y z
O1 3.267 -2.325 -1.843
N2 2.251 -1.958 -1.267
O3 1.367 -2.674 -0.847
C4 2.110 -0.487 -1.068
C5 3.130 0.346 -1.467
C6 2.885 1.698 -1.226
N7 1.768 2.147 -0.667
C8 0.874 1.213 -0.339
O9 -0.241 1.702 0.214
C10 -1.215 0.791 0.630
C11 -1.107 0.210 1.882
C12 -2.116 -0.643 2.312
C13 -3.213 -0.898 1.496
C14 -3.304 -0.298 0.245
C15 -2.299 0.556 -0.196
N16 0.985 -0.099 -0.510
H17 4.031 -0.023 -1.923
H18 3.618 2.447 -1.496
H19 -0.247 0.423 2.500
H20 -2.043 -1.107 3.285
H21 -3.994 -1.563 1.834
H22 -4.156 -0.493 -0.389
H23 -2.349 1.036 -1.163

SMILES: O=[N+]([O-])c1ccnc(Oc2ccccc2)n1

---

atom x y z
O1 1.783 0.307 -1.686
C2 0.863 0.349 -0.922
N3 0.498 1.456 -0.161
C4 -0.544 1.236 0.719
O5 -1.079 2.056 1.413
C6 -0.833 -0.268 0.674
F7 -0.183 -0.815 1.764
C8 -0.181 -0.731 -0.624
S9 0.395 -2.428 -0.686
H10 0.959 2.347 -0.250
H11 -1.891 -0.493 0.759
H12 -0.920 -0.652 -1.425
H13 1.136 -2.362 0.424

SMILES: O=C1NC(=O)[C@H](F)[C@@H]1S

---

atom x y z
C1 4.280 -1.034 -1.362
O2 4.491 -0.639 -0.019
C3 3.384 -0.344 0.691
C4 2.107 -0.375 0.276
C5 1.039 -0.029 1.190
C6 -0.286 -0.013 0.921
C7 -0.881 -0.330 -0.363
C8 -2.199 -0.368 -0.632
C9 -3.310 -0.058 0.323
C10 -3.801 1.377 0.148
O11 -2.799 2.323 0.472
H12 5.261 -1.240 -1.776
H13 3.663 -1.932 -1.408
H14 3.799 -0.235 -1.928
H15 3.642 -0.058 1.702
H16 1.865 -0.663 -0.735
H17 1.347 0.241 2.194
H18 -0.953 0.275 1.722
H19 -0.205 -0.562 -1.178
H20 -2.497 -0.602 -1.648
H21 -2.995 -0.195 1.356
H22 -4.147 -0.735 0.142
H23 -4.631 1.575 0.822
H24 -4.156 1.525 -0.878
H25 -2.014 2.096 -0.035

SMILES: CO/C=C/C=C\C=C/CCO